Electron affinities of radicals (computed, isolated molecules, 298.15 K, ±0.5 kcal/mol):

radical: anion; electron affinity (kcal/mol)
- C=CC[CH]C(=O)OO: C=CC[CH-]C(=O)OO; 51.8
- C=CCCC(=O)O[O]: C=CCCC(=O)O[O-]; 58.0
- [C]#CCCOC=CN: [C-]#CCCOC=CN; 73.4
- C#CCCOC=C[NH]: C#CCCOC=C[NH-]; 25.1
- CC(=O)[C]1CCC(S)C1: CC(=O)[C-]1CCC(S)C1; 39.4
- CC(=O)C1CCC([S])C1: CC(=O)C1CCC([S-])C1; 55.5
- CSCC([O])C(O)O: CSCC([O-])C(O)O; 69.1
- CSCC(O)C([O])O: CSCC(O)C([O-])O; 68.0
- [O]N=Cc1cocn1: [O-]N=Cc1cocn1; 46.3
- [C]#CC1CCC(SC)C1: [C-]#CC1CCC(SC)C1; 72.6